Calculated electron affinities of radicals (gas phase, 298.15 K, machine-learned potential, ±2 kJ/mol):

radical: anion | electron affinity (kJ/mol)
C[C]1CC(Cc2ccccc2)OC1=O: C[C-]1CC(Cc2ccccc2)OC1=O | 153.0
[CH2]C(=O)NCOC(=O)c1cccc(N)c1: [CH2-]C(=O)NCOC(=O)c1cccc(N)c1 | 180.0
CC(=O)[N]COC(=O)c1cccc(N)c1: CC(=O)[N-]COC(=O)c1cccc(N)c1 | 299.8
CC(=O)NCOC(=O)c1cccc([NH])c1: CC(=O)NCOC(=O)c1cccc([NH-])c1 | 197.7
CC#CC1C=CC(CC[O])C=C1: CC#CC1C=CC(CC[O-])C=C1 | 200.2
C[Si](C)(C)C[C](C=O)CC#N: C[Si](C)(C)C[C-](C=O)CC#N | 203.1
C[Si](C)(C)CC([CH]C#N)C=O: C[Si](C)(C)CC(C=O)[CH-]C#N | 209.2
[S]c1ccc2cc(Br)oc2c1: [S-]c1ccc2cc(Br)oc2c1 | 243.4
CC(C)C1C[CH]C(=O)C(C(F)(F)F)C1: CC(C)C1C[CH-]C(=O)C(C(F)(F)F)C1 | 195.9
CC(C)C1CCC(=O)[C](C(F)(F)F)C1: CC(C)C1CCC(=O)[C-](C(F)(F)F)C1 | 235.5
[C]#CCC=CC(=O)CC(N)=O: [C-]#CCC=CC(=O)CC(N)=O | 329.2
C#CCC=CC(=O)[CH]C(N)=O: C#CCC=CC(=O)[CH-]C(N)=O | 288.2
C#CCC=CC(=O)CC([NH])=O: C#CCC=CC(=O)CC([NH-])=O | 311.7